Calculated enthalpies of homolysis (gas phase, 298.15 K, ±2 kJ/mol)

**C=CC(CC)OCC=CC(=O)O**

bond: radicals formed | enthalpy of homolysis (kJ/mol)
C-O: C=CC([O])CC + [CH2]C=CC(=O)O | 294.9
C-C: C=C[CH]OCC=CC(=O)O + [CH2]C (ethyl radical) | 309.7
C-O: C=C[CH]CC + [O]CC=CC(=O)O | 311.0
C-H: C=CC(CC)O[CH]C=CC(=O)O + [H] (hydrogen atom) | 322.3
C-H: C=C[C](CC)OCC=CC(=O)O + [H] (hydrogen atom) | 348.8
C-C: [CH2]C(C=C)OCC=CC(=O)O + [CH3] (methyl radical) | 381.6
C-C: [CH]=C (vinyl radical) + CC[CH]OCC=CC(=O)O | 409.2
C-H: C=CC([CH]C)OCC=CC(=O)O + [H] (hydrogen atom) | 418.4
C-C: [CH2]OC(C=C)CC + [CH]=CC(=O)O | 418.9
C-H: [CH2]CC(C=C)OCC=CC(=O)O + [H] (hydrogen atom) | 424.9
C-C: [CH]=CCOC(C=C)CC + O=[C]O | 446.6
O-H: C=CC(CC)OCC=CC([O])=O + [H] (hydrogen atom) | 457.2
C-H: C=[C]C(CC)OCC=CC(=O)O + [H] (hydrogen atom) | 458.0
C-O: C=CC(CC)OCC=C[C]=O + [OH] (hydroxyl radical) | 462.3
C-H: C=CC(CC)OC[C]=CC(=O)O + [H] (hydrogen atom) | 466.0
C-H: [CH]=CC(CC)OCC=CC(=O)O + [H] (hydrogen atom) | 466.0
C-H: C=CC(CC)OCC=[C]C(=O)O + [H] (hydrogen atom) | 473.4

**C=CC(CC)OCC=CC(=O)OC**

C-O: C=CC([O])CC + [CH2]C=CC(=O)OC | 294.0
C-C: C=C[CH]OCC=CC(=O)OC + [CH2]C (ethyl radical) | 306.9
C-O: C=C[CH]CC + COC(=O)C=CC[O] | 309.2
C-H: C=CC(CC)O[CH]C=CC(=O)OC + [H] (hydrogen atom) | 324.8
C-H: C=C[C](CC)OCC=CC(=O)OC + [H] (hydrogen atom) | 351.2
C-O: C=CC(CC)OCC=CC([O])=O + [CH3] (methyl radical) | 364.5
C-C: [CH2]C(C=C)OCC=CC(=O)OC + [CH3] (methyl radical) | 383.5
C-C: [CH]=C (vinyl radical) + CC[CH]OCC=CC(=O)OC | 408.9
C-H: [CH2]OC(=O)C=CCOC(C=C)CC + [H] (hydrogen atom) | 412.5
C-C: [CH2]OC(C=C)CC + [CH]=CC(=O)OC | 418.1
C-H: C=CC([CH]C)OCC=CC(=O)OC + [H] (hydrogen atom) | 421.0
C-O: C=CC(CC)OCC=C[C]=O + C[O] (methoxy radical) | 423.6
C-H: [CH2]CC(C=C)OCC=CC(=O)OC + [H] (hydrogen atom) | 427.9
C-C: [CH]=CCOC(C=C)CC + CO[C]=O | 449.4
C-H: C=[C]C(CC)OCC=CC(=O)OC + [H] (hydrogen atom) | 459.0
C-H: [CH]=CC(CC)OCC=CC(=O)OC + [H] (hydrogen atom) | 464.7
C-H: C=CC(CC)OC[C]=CC(=O)OC + [H] (hydrogen atom) | 465.8
C-H: C=CC(CC)OCC=[C]C(=O)OC + [H] (hydrogen atom) | 475.3

**C=CC(CCO)OCC=CF**

C-O: C=CC([O])CCO + [CH2]C=CF | 302.1
C-C: C=C[CH]OCC=CF + [CH2]CO | 313.7
C-O: C=C[CH]CCO + [O]CC=CF | 317.8
C-H: C=C[C](CCO)OCC=CF + [H] (hydrogen atom) | 349.3
C-H: C=CC(CCO)O[CH]C=CF + [H] (hydrogen atom) | 352.8
C-C: [CH2]C(C=C)OCC=CF + [CH2]O | 378.5
C-H: C=CC(C[CH]O)OCC=CF + [H] (hydrogen atom) | 395.3
C-O: [CH2]CC(C=C)OCC=CF + [OH] (hydroxyl radical) | 402.2
C-C: [CH]=C (vinyl radical) + OCC[CH]OCC=CF | 410.9
C-H: C=CC([CH]CO)OCC=CF + [H] (hydrogen atom) | 423.3
C-C: [CH2]OC(C=C)CCO + [CH]=CF | 425.9
O-H: C=CC(CC[O])OCC=CF + [H] (hydrogen atom) | 445.6
C-H: C=[C]C(CCO)OCC=CF + [H] (hydrogen atom) | 458.7
C-H: [CH]=CC(CCO)OCC=CF + [H] (hydrogen atom) | 465.9
C-H: C=CC(CCO)OCC=[C]F + [H] (hydrogen atom) | 471.9
C-H: C=CC(CCO)OC[C]=CF + [H] (hydrogen atom) | 472.0
C-F: [CH]=CCOC(C=C)CCO + [F] (fluorine atom) | 519.1

**C=CC(CCl)OCC=CC(F)(F)F**

C-C: C=C[CH]OCC=CC(F)(F)F + [CH2]Cl | 295.7
C-O: C=C[CH]CCl + [O]CC=CC(F)(F)F | 305.6
C-O: C=CC([O])CCl + [CH2]C=CC(F)(F)F | 308.3
C-H: C=CC(CCl)O[CH]C=CC(F)(F)F + [H] (hydrogen atom) | 336.4
C-H: C=C[C](CCl)OCC=CC(F)(F)F + [H] (hydrogen atom) | 348.4
C-Cl: [CH2]C(C=C)OCC=CC(F)(F)F + [Cl] (chlorine atom) | 354.1
C-C: [CH]=C (vinyl radical) + FC(F)(F)C=CCO[CH]CCl | 398.0
C-H: C=CC([CH]Cl)OCC=CC(F)(F)F + [H] (hydrogen atom) | 413.0
C-C: [CH2]OC(C=C)CCl + [CH]=CC(F)(F)F | 420.3
C-H: C=[C]C(CCl)OCC=CC(F)(F)F + [H] (hydrogen atom) | 458.4
C-C: [CH]=CCOC(C=C)CCl + F[C](F)F | 461.9
C-H: [CH]=CC(CCl)OCC=CC(F)(F)F + [H] (hydrogen atom) | 465.8
C-H: C=CC(CCl)OC[C]=CC(F)(F)F + [H] (hydrogen atom) | 468.4
C-H: C=CC(CCl)OCC=[C]C(F)(F)F + [H] (hydrogen atom) | 478.7
C-F: C=CC(CCl)OCC=C[C](F)F + [F] (fluorine atom) | 488.8

**C=CC(CCl)OCC=CCC#N**

C-C: C=C[CH]OCC=CCC#N + [CH2]Cl | 300.9
C-O: C=C[CH]CCl + N#CCC=CC[O] | 303.7
C-O: C=CC([O])CCl + [CH2]C=CCC#N | 308.5
C-H: C=CC(CCl)O[CH]C=CCC#N + [H] (hydrogen atom) | 336.3
C-H: C=CC(CCl)OCC=C[CH]C#N + [H] (hydrogen atom) | 339.7
C-H: C=C[C](CCl)OCC=CCC#N + [H] (hydrogen atom) | 352.8
C-Cl: [CH2]C(C=C)OCC=CCC#N + [Cl] (chlorine atom) | 355.1
C-C: [CH]=C (vinyl radical) + N#CCC=CCO[CH]CCl | 396.1
C-C: [CH]=CCOC(C=C)CCl + [CH2]C#N | 397.0
C-H: C=CC([CH]Cl)OCC=CCC#N + [H] (hydrogen atom) | 413.5
C-C: [CH2]OC(C=C)CCl + [CH]=CCC#N | 417.4
C-C: [CH2]C=CCOC(C=C)CCl + [C]#N | 446.6
C-H: C=[C]C(CCl)OCC=CCC#N + [H] (hydrogen atom) | 459.2
C-H: C=CC(CCl)OCC=[C]CC#N + [H] (hydrogen atom) | 459.4
C-H: C=CC(CCl)OC[C]=CCC#N + [H] (hydrogen atom) | 463.1
C-H: [CH]=CC(CCl)OCC=CCC#N + [H] (hydrogen atom) | 465.7

**C=CC(CCl)OCC=C[N+](=O)[O-]**

C-C: C=C[CH]OCC=C[N+](=O)[O-] + [CH2]Cl | 297.6
C-O: C=CC([O])CCl + [CH2]C=C[N+](=O)[O-] | 300.7
C-N: [CH]=CCOC(C=C)CCl + O=[N+][O-] | 302.7
C-O: C=C[CH]CCl + [O]CC=C[N+](=O)[O-] | 307.8
C-H: C=CC(CCl)O[CH]C=C[N+](=O)[O-] + [H] (hydrogen atom) | 326.2
C-H: C=C[C](CCl)OCC=C[N+](=O)[O-] + [H] (hydrogen atom) | 350.2
C-Cl: [CH2]C(C=C)OCC=C[N+](=O)[O-] + [Cl] (chlorine atom) | 353.3
C-C: [CH]=C (vinyl radical) + O=[N+]([O-])C=CCO[CH]CCl | 403.1
C-H: C=CC([CH]Cl)OCC=C[N+](=O)[O-] + [H] (hydrogen atom) | 413.1
C-C: [CH2]OC(C=C)CCl + [CH]=C[N+](=O)[O-] | 425.0
C-H: C=[C]C(CCl)OCC=C[N+](=O)[O-] + [H] (hydrogen atom) | 460.0
C-H: [CH]=CC(CCl)OCC=C[N+](=O)[O-] + [H] (hydrogen atom) | 468.1
C-H: C=CC(CCl)OC[C]=C[N+](=O)[O-] + [H] (hydrogen atom) | 470.6
C-H: C=CC(CCl)OCC=[C][N+](=O)[O-] + [H] (hydrogen atom) | 493.6

**C=CC(CF)OCC=CCC(=O)O**

C-O: C=C[CH]CF + [O]CC=CCC(=O)O | 304.5
C-O: C=CC([O])CF + [CH2]C=CCC(=O)O | 306.1
C-C: C=C[CH]OCC=CCC(=O)O + [CH2]F | 314.0
C-C: [CH2]C=CCOC(C=C)CF + O=[C]O | 326.9
C-H: C=CC(CF)OCC=C[CH]C(=O)O + [H] (hydrogen atom) | 342.6
C-H: C=CC(CF)O[CH]C=CCC(=O)O + [H] (hydrogen atom) | 348.4
C-H: C=C[C](CF)OCC=CCC(=O)O + [H] (hydrogen atom) | 348.6
C-C: [CH]=C (vinyl radical) + O=C(O)CC=CCO[CH]CF | 400.3
C-C: [CH]=CCOC(C=C)CF + [CH2]C(=O)O | 409.1
C-C: [CH2]OC(C=C)CF + [CH]=CCC(=O)O | 413.7
C-H: C=CC([CH]F)OCC=CCC(=O)O + [H] (hydrogen atom) | 420.6
C-O: C=CC(CF)OCC=CC[C]=O + [OH] (hydroxyl radical) | 456.2
O-H: C=CC(CF)OCC=CCC([O])=O + [H] (hydrogen atom) | 456.4
C-H: C=CC(CF)OC[C]=CCC(=O)O + [H] (hydrogen atom) | 457.6
C-H: C=[C]C(CF)OCC=CCC(=O)O + [H] (hydrogen atom) | 458.6
C-H: C=CC(CF)OCC=[C]CC(=O)O + [H] (hydrogen atom) | 460.7
C-H: [CH]=CC(CF)OCC=CCC(=O)O + [H] (hydrogen atom) | 466.2
C-F: [CH2]C(C=C)OCC=CCC(=O)O + [F] (fluorine atom) | 472.1

**C=CC(CF)OCC=CS**

C-O: C=CC([O])CF + [CH2]C=CS | 294.0
C-O: C=C[CH]CF + [O]CC=CS | 305.2
C-C: C=C[CH]OCC=CS + [CH2]F | 309.3
C-H: C=CC(CF)O[CH]C=CS + [H] (hydrogen atom) | 334.9
S-H: C=CC(CF)OCC=C[S] + [H] (hydrogen atom) | 336.3
C-H: C=C[C](CF)OCC=CS + [H] (hydrogen atom) | 345.2
C-S: [CH]=CCOC(C=C)CF + [SH] (sulfanyl radical) | 365.9
C-C: [CH]=C (vinyl radical) + FC[CH]OCC=CS | 399.2
C-C: [CH2]OC(C=C)CF + [CH]=CS | 412.2
C-H: C=CC([CH]F)OCC=CS + [H] (hydrogen atom) | 420.2
C-H: C=CC(CF)OCC=[C]S + [H] (hydrogen atom) | 446.8
C-H: C=CC(CF)OC[C]=CS + [H] (hydrogen atom) | 452.9
C-H: C=[C]C(CF)OCC=CS + [H] (hydrogen atom) | 458.1
C-H: [CH]=CC(CF)OCC=CS + [H] (hydrogen atom) | 466.4
C-F: [CH2]C(C=C)OCC=CS + [F] (fluorine atom) | 470.3